**Acidities (calculated, isolated molecules, 298.15 K, ±1.8 kJ/mol)**

**C#CC1CCOC1**

| ion formed | atom | deprotonation enthalpy (kJ/mol) |
| --- | --- | --- |
| [C-]#CC1CCOC1 | C | 1572 |

**CP(C)C=CS**

| ion formed | atom | deprotonation enthalpy (kJ/mol) |
| --- | --- | --- |
| CP(C)C=C[S-] | S | 1415 |

**CC(C(N)=O)C(=O)O**

| ion formed | atom | deprotonation enthalpy (kJ/mol) |
| --- | --- | --- |
| CC(C(N)=O)C(=O)[O-] | O | 1385 |
| CC(C([NH-])=O)C(=O)O | N | 1410 |
| C[C-](C(N)=O)C(=O)O | C | 1420 |

**CN(C)C(=O)CF**

| ion formed | atom | deprotonation enthalpy (kJ/mol) |
| --- | --- | --- |
| CN(C)C(=O)[CH-]F | C | 1565 |